## Bond dissociation enthalpies, calculated (gas phase, 298.15 K, ±0.5 kcal/mol)

### CC(C)c1c(C#N)cccc1N(C)C

bond: radicals formed; bond dissociation enthalpy (kcal/mol)
C-C: CC(C)c1[c]cccc1N(C)C + [C]#N; 131.4
C-H: CC(C)c1c(C#N)[c]ccc1N(C)C + [H]; 113.7
C-H: CC(C)c1c(N(C)C)[c]ccc1C#N + [H]; 112.2
C-H: CC(C)c1c(C#N)c[c]cc1N(C)C + [H]; 112.1
C-H: [CH2]C(C)c1c(C#N)cccc1N(C)C + [H]; 101.3
C-C: C[CH]C + CN(C)c1[c]c(C#N)ccc1; 96.8
C-H: C[C](C)c1c(C#N)cccc1N(C)C + [H]; 95.2
C-H: [CH2]N(C)c1cccc(C#N)c1C(C)C + [H]; 92.3
C-N: CC(C)c1[c]cccc1C#N + C[N]C; 90.1
C-C: [CH3] + C[CH]c1c(C#N)cccc1N(C)C; 75.0
C-N: C[N]c1cccc(C#N)c1C(C)C + [CH3]; 67.6

### CC(=O)NC(C)C#N

C-C: C[CH]NC(C)=O + [C]#N; 110.8
N-H: CC(=O)[N]C(C)C#N + [H]; 109.0
C-H: [CH2]C(C#N)NC(C)=O + [H]; 103.7
C-H: [CH2]C(=O)NC(C)C#N + [H]; 98.6
C-N: C[C]=O + CC([NH])C#N; 97.0
C-C: [CH3] + CC(C#N)N[C]=O; 89.7
C-H: C[C](C#N)NC(C)=O + [H]; 86.2
C-N: CC([NH])=O + C[CH]C#N; 85.0
C-C: CC(=O)N[CH]C#N + [CH3]; 75.8

### CC(=O)NC(C)CCC(=O)O

C-O: CC(=O)NC(C)CC[C]=O + [OH]; 110.4
O-H: CC(=O)NC(C)CCC([O])=O + [H]; 109.6
N-H: CC(=O)[N]C(C)CCC(=O)O + [H]; 108.0
C-H: [CH2]C(CCC(=O)O)NC(C)=O + [H]; 103.1
C-H: CC(=O)NC(C)[CH]CC(=O)O + [H]; 99.8
C-H: [CH2]C(=O)NC(C)CCC(=O)O + [H]; 98.4
C-N: CC([NH])=O + C[CH]CCC(=O)O; 97.7
C-N: C[C]=O + CC([NH])CCC(=O)O; 97.4
C-C: [CH2]CC(C)NC(C)=O + O=[C]O; 94.9
C-H: C[C](CCC(=O)O)NC(C)=O + [H]; 94.3
C-H: CC(=O)NC(C)C[CH]C(=O)O + [H]; 93.6
C-C: [CH2]C(C)NC(C)=O + [CH2]C(=O)O; 88.5
C-C: [CH3] + CC(CCC(=O)O)N[C]=O; 88.4
C-C: C[CH]NC(C)=O + [CH2]CC(=O)O; 85.5
C-C: CC(=O)N[CH]CCC(=O)O + [CH3]; 83.0